Computed geometry of O=C(NCS)c1cccc(Cc2ccccc2)c1, C15H15NOS (isolated molecules, Å, at the energy minimum)

33
C15H15NOS
H -3.740 -0.477 -2.637
H 5.125 3.411 -0.934
C 2.496 2.037 0.515
C -3.178 -2.439 0.634
H -4.910 -2.628 -2.274
C -1.570 -0.683 1.483
C -2.515 -1.230 0.440
H 2.333 -2.577 -0.228
H 2.206 4.792 -0.560
H -3.024 -2.988 1.554
H 3.532 -0.424 -0.241
H -0.008 -2.694 0.541
C 0.515 -1.745 0.541
C 4.158 3.499 -0.448
C 1.847 0.692 0.508
O 2.098 2.948 1.223
H -4.545 -3.883 -0.172
H -1.896 0.311 1.792
N 3.574 2.193 -0.311
C -4.038 -2.944 -0.339
H 3.657 1.561 -1.089
H -1.610 -1.321 2.368
C -0.146 -0.598 0.990
C -4.243 -2.240 -1.518
H 0.057 1.520 1.317
C 1.827 -1.679 0.097
C -3.584 -1.030 -1.721
C 0.533 0.613 0.970
S 3.194 4.671 -1.454
H 4.289 3.921 0.543
C 2.499 -0.460 0.077
H -2.209 0.405 -0.916
C -2.726 -0.532 -0.750

Rotational constants (GHz): 0.814, 0.150, 0.139